## Vibrations of C#C[C@]1(CN)C[C@H]2[C@]3(B(O)O)[C@H](C(=O)OC)COC[C@]23S1, C13H18BNO5S (calculated, gas phase, harmonic)

Frequencies (harmonic, cm-1): 24, 40, 60, 77, 94, 99, 109, 120, 136, 157, 176, 180, 194, 220, 224, 243, 276, 290, 296, 304, 334, 356, 379, 394, 404, 429, 472, 475, 508, 537, 581, 592, 599, 644, 646, 660, 661, 680, 696, 709, 773, 800, 815, 819, 854, 864, 870, 917, 943, 955, 983, 992, 1031, 1041, 1060, 1069, 1081, 1105, 1116, 1119, 1137, 1146, 1164, 1175, 1185, 1195, 1207, 1221, 1257, 1268, 1283, 1304, 1324, 1331, 1338, 1362, 1376, 1383, 1392, 1403, 1423, 1427, 1457, 1480, 1486, 1494, 1497, 1498, 1506, 1508, 1667, 1753, 2161, 2988, 3000, 3043, 3043, 3050, 3071, 3097, 3104, 3106, 3128, 3153, 3156, 3189, 3459, 3500, 3588, 3658, 3721
Zero-point energy: 8.502 eV
Entropy at 298.15 K (vibrations below 60 cm^-1 counted as 60): 618.0 J/(mol K)
Rotational constants (GHz): 0.481, 0.216, 0.193